## Isomers (calculated, isolated molecules, 298.15 K)

### C12H11FOS (±1 kJ/mol)

isomer: enthalpy above the lowest of these (kJ/mol)
- C=C[C@H](C=O)S/C=C/c1ccc(F)cc1: 0
- C=C[C@H](C=O)S/C=C\c1ccc(F)cc1: 3

### C4H7BrSi (±1.2 kJ/mol)

- C#C[C@H](Br)C[SiH3]: 148
- C=C(Br)/C=C/[SiH3]: 74
- C#CCC[SiH2]Br: 0
- [SiH3]CC=C=CBr: 143
- [SiH3]/C=C/C=C\Br: 77

### C6H10O (±1.4 kJ/mol)

- CC(C)/C=C/C=O: 0
- C=C/C=C/COC: 102

### C15H18O (±3 kJ/mol)

- C=C[C@H](Cc1ccccc1)O/C=C\C1CC1: 57
- C=C[C@H](O/C=C/C(=C)C)c1ccc(C)cc1: 1
- C=CO[C@H](/C=C/c1ccc(C)cc1)C1CC1: 38
- C=CO[C@H](/C=C/C(=C)C)Cc1ccccc1: 0
- C=CO[C@H](/C=C/Cc1ccccc1)C(=C)C: 19

### C8H11NO2Si (±0.9 kJ/mol)

- O/N=C(\[SiH3])COc1ccccc1: 5
- O/N=C(/[SiH3])COc1ccccc1: 0

### C6H7Cl (±0.7 kJ/mol)

- C=C/C=C/C=C\Cl: 0
- C=C/C=C\C=C/Cl: 7
- C=C/C=C/C=C/Cl: 2
- C=C/C=C\C=C\Cl: 8

### C6H4F3NO2 (±2 kJ/mol)

- CC(=O)c1nc(C(F)(F)F)co1: 0
- FC(F)(F)O/C=C\c1cocn1: 45
- C=Cc1cc(OC(F)(F)F)on1: 160
- CC(=O)c1cc(C(F)(F)F)no1: 107
- CC(=O)c1coc(C(F)(F)F)n1: 9
- CC(=O)c1cc(C(F)(F)F)on1: 106

### C5H4F3N3OS (±2 kJ/mol)

- CNC(=O)c1nnsc1C(F)(F)F: 60
- O/N=C\Sc1ccnn1C(F)(F)F: 243
- NC(=O)CC(F)(F)c1nsnc1F: 0